# Isomers of C9H17NS, computed (isolated molecules, 298.15 K, machine-learned potential, ±0.9 kJ/mol)

| isomer | relative enthalpy (kJ/mol) |
| --- | --- |
| C1CNC[C@H]2CCC[C@@H]2SC1 | 0 |
| C1CNC[C@H]2CCC[C@H]2SC1 | 7 |